## Computed bond dissociation enthalpy by substituent (isolated molecules, 298.15 K, ±2 kJ/mol)

substituent	molecule	product	bond dissociation enthalpy (kJ/mol)
azidocarbonyl	[N-]=[N+]=NC(=O)c1ccc(C=O)cc1	[N-]=[N+]=NC(=O)c1c[c]c(C=O)cc1 + [H]	475.9
methoxy	COc1ccc(C=O)cc1	COc1c[c]c(C=O)cc1 + [H]	473.2
vinyl	C=Cc1ccc(C=O)cc1	C=Cc1c[c]c(C=O)cc1 + [H]	473.9
benzyl	O=Cc1ccc(Cc2ccccc2)cc1	O=Cc1[c]cc(Cc2ccccc2)cc1 + [H]	473.7
hydroxymethyl	O=Cc1ccc(CO)cc1	O=Cc1[c]cc(CO)cc1 + [H]	474.8
nitro	O=Cc1ccc([N+](=O)[O-])cc1	O=Cc1[c]cc([N+](=O)[O-])cc1 + [H]	477.5
bromo	O=Cc1ccc(Br)cc1	O=Cc1[c]cc(Br)cc1 + [H]	481.6
fluoro	O=Cc1ccc(F)cc1	O=Cc1[c]cc(F)cc1 + [H]	475.7
amino	Nc1ccc(C=O)cc1	Nc1c[c]c(C=O)cc1 + [H]	473.6
hydroxy	O=Cc1ccc(O)cc1	O=Cc1[c]cc(O)cc1 + [H]	474.5
acetoxy	CC(=O)Oc1ccc(C=O)cc1	CC(=O)Oc1c[c]c(C=O)cc1 + [H]	475.1
H	benzaldehyde, O=Cc1ccccc1	O=Cc1[c]cccc1 + [H]	474.3
nitrooxy	O=Cc1ccc(O[N+](=O)[O-])cc1	O=Cc1[c]cc(O[N+](=O)[O-])cc1 + [H]	476.5
methoxymethyl	COCc1ccc(C=O)cc1	COCc1c[c]c(C=O)cc1 + [H]	473.4
trifluoromethyl	O=Cc1ccc(C(F)(F)F)cc1	O=Cc1[c]cc(C(F)(F)F)cc1 + [H]	476.9
acetyl	CC(=O)c1ccc(C=O)cc1	CC(=O)c1c[c]c(C=O)cc1 + [H]	474.2
carboxy	O=Cc1ccc(C(=O)O)cc1	O=Cc1[c]cc(C(=O)O)cc1 + [H]	475.9
cyano	N#Cc1ccc(C=O)cc1	N#Cc1c[c]c(C=O)cc1 + [H]	477.2
methylthio	CSc1ccc(C=O)cc1	CSc1c[c]c(C=O)cc1 + [H]	473.4
chloro	O=Cc1ccc(Cl)cc1	O=Cc1[c]cc(Cl)cc1 + [H]	475.2
ethyl	CCc1ccc(C=O)cc1	CCc1c[c]c(C=O)cc1 + [H]	473.5
methyl	Cc1ccc(C=O)cc1	Cc1c[c]c(C=O)cc1 + [H]	480.1
acetamido	CC(=O)Nc1ccc(C=O)cc1	CC(=O)Nc1c[c]c(C=O)cc1 + [H]	473.8
mercapto	O=Cc1ccc(S)cc1	O=Cc1[c]cc(S)cc1 + [H]	474.2
carbamoyl	NC(=O)c1ccc(C=O)cc1	NC(=O)c1c[c]c(C=O)cc1 + [H]	475.0
methylsulfonyloxy	CS(=O)(=O)Oc1ccc(C=O)cc1	CS(=O)(=O)Oc1c[c]c(C=O)cc1 + [H]	475.9
hydroperoxy	O=Cc1ccc(OO)cc1	O=Cc1[c]cc(OO)cc1 + [H]	473.6
cyclopropyl	O=Cc1ccc(C2CC2)cc1	O=Cc1[c]cc(C2CC2)cc1 + [H]	473.5
phosphonooxy	O=Cc1ccc(OP(=O)(O)O)cc1	O=Cc1[c]cc(OP(=O)(O)O)cc1 + [H]	475.1
isopropyl	CC(C)c1ccc(C=O)cc1	CC(C)c1c[c]c(C=O)cc1 + [H]	473.0
dimethoxyphosphoryloxy	COP(=O)(OC)Oc1ccc(C=O)cc1	COP(=O)(OC)Oc1c[c]c(C=O)cc1 + [H]	474.3
methylsulfonyl	CS(=O)(=O)c1ccc(C=O)cc1	CS(=O)(=O)c1c[c]c(C=O)cc1 + [H]	476.1
phenyl	O=Cc1ccc(-c2ccccc2)cc1	O=Cc1[c]cc(-c2ccccc2)cc1 + [H]	473.9
ethynyl	C#Cc1ccc(C=O)cc1	C#Cc1c[c]c(C=O)cc1 + [H]	475.2
dimethylamino	CN(C)c1ccc(C=O)cc1	CN(C)c1c[c]c(C=O)cc1 + [H]	472.2
aminomethyl	NCc1ccc(C=O)cc1	NCc1c[c]c(C=O)cc1 + [H]	472.8
formyl	O=Cc1ccc(C=O)cc1	O=Cc1[c]cc(C=O)cc1 + [H]	474.9
methoxycarbonyl	COC(=O)c1ccc(C=O)cc1	COC(=O)c1c[c]c(C=O)cc1 + [H]	475.4
tert-butyl	CC(C)(C)c1ccc(C=O)cc1	CC(C)(C)c1c[c]c(C=O)cc1 + [H]	472.8